# Isomers of C18H28N2O2Si (calculated, isolated molecules, 298.15 K, ±0.014 eV)

isomer: enthalpy above the lowest of these (eV)
COC(=O)[C@@]12CCN[C@@H]1CN([Si](C)(C)C)[C@H]2Cc1ccccc1: 0.000
COC(=O)[C@@]12CCN[C@@H]1CN([Si](C)(C)C)[C@@H]2Cc1ccccc1: 0.044
COC(=O)[C@@]12CCN[C@H]1CN([Si](C)(C)C)[C@@H]2Cc1ccccc1: 0.630
COC(=O)[C@@]12CCN[C@H]1CN([Si](C)(C)C)[C@H]2Cc1ccccc1: 0.702